## Reaction enthalpies from bond strengths (calculated, gas phase, 298.15 K, bond dissociation enthalpies in kcal/mol, ±0.5 kcal/mol)

CC(C)(C)CC(=O)C=[N+]=[N-] + O (water) → CC(C)(C)CC(=O)O + C=[N+]=[N-] (diazomethane); broken C-C in CC(C)(C)CC(=O)C=[N+]=[N-] 88.1, O-H in O (water) 118.6; formed C-O in CC(C)(C)CC(=O)O 108.5, C-H in C=[N+]=[N-] (diazomethane) 98.3; ΔH 206.7 - 206.8 = -0.1 kcal/mol

CCC(=O)C=[N+]=[N-] + O (water) → [N-]=[N+]=CC(=O)CO + C (methane); broken C-C in CCC(=O)C=[N+]=[N-] 85.0, O-H in O (water) 118.6; formed C-O in [N-]=[N+]=CC(=O)CO 89.2, C-H in C (methane) 104.7; ΔH 203.6 - 193.9 = 9.7 kcal/mol

CCCC(=O)C=[N+]=[N-] + F (hydrogen fluoride) → [N-]=[N+]=CC(=O)CF + CC (ethane); broken C-C in CCCC(=O)C=[N+]=[N-] 83.3, F-H in F (hydrogen fluoride) 136.3; formed C-F in [N-]=[N+]=CC(=O)CF 100.6, C-H in CC (ethane) 101.0; ΔH 219.6 - 201.6 = 18.0 kcal/mol

CN(C)CC(=O)C=[N+]=[N-] + N (ammonia) → [N-]=[N+]=CC(=O)CN + CNC (dimethylamine); broken C-N in CN(C)CC(=O)C=[N+]=[N-] 75.0, N-H in N (ammonia) 107.2; formed C-N in [N-]=[N+]=CC(=O)CN 79.9, N-H in CNC (dimethylamine) 93.8; ΔH 182.2 - 173.7 = 8.5 kcal/mol

COC(=O)CC(=O)C=[N+]=[N-] + Br (hydrogen bromide) → COC(=O)CC(=O)Br + C=[N+]=[N-] (diazomethane); broken C-C in COC(=O)CC(=O)C=[N+]=[N-] 90.4, Br-H in Br (hydrogen bromide) 87.2; formed C-Br in COC(=O)CC(=O)Br 68.4, C-H in C=[N+]=[N-] (diazomethane) 98.3; ΔH 177.6 - 166.7 = 10.9 kcal/mol